Conformers (calculated, gas phase, atoms numbered as in the SMILES, hydrogens last, from a machine-learned potential, ±0.1 kcal/mol):

CCC(C)(C)C(C)(C)C

| conformer | shape | energy above the lowest (kcal/mol) |
| --- | --- | --- |
| 1 | C1-C2-C3-C4 -47°; C2-C3-C6-C7 -46° | 0.00 |
| 2 | C1-C2-C3-C4 64°; C2-C3-C6-C7 81° | 1.39 |
| 3 | C1-C2-C3-C4 -35°; C2-C3-C6-C7 -48° | 1.75 |

C[C@H]([C@H]1CCCCCNC1)[C@H]1CCNCCCN1

| conformer | shape | energy above the lowest (kcal/mol) |
| --- | --- | --- |
| 1 | C1-C2-C3-C4 52°; C1-C2-C11-C12 72°; hydrogen bond N18-H···N9 2.20 Å | 0.00 |
| 2 | C1-C2-C3-C4 71°; C1-C2-C11-C12 -63° | 0.51 |
| 3 | C1-C2-C3-C4 69°; C1-C2-C11-C12 -61° | 0.93 |
| 4 | C1-C2-C3-C4 172°; C1-C2-C11-C12 -64° | 1.13 |
| 5 | C1-C2-C3-C4 -40°; C1-C2-C11-C12 -59° | 1.32 |